Geometry and vibrations, calculated (gas phase, Å, at the energy minimum):

**CC#C/C=C/CS(C)(=O)=O, C7H10O2S**

Vibrational wavenumbers, cm⁻¹: 9, 45, 51, 87, 110, 193, 195, 244, 276, 285, 311, 342, 399, 440, 469, 508, 549, 698, 758, 807, 850, 916, 970, 980, 990, 1053, 1058, 1087, 1166, 1179, 1202, 1265, 1317, 1340, 1352, 1381, 1420, 1447, 1461, 1464, 1490, 1491, 1684, 2299, 3050, 3054, 3064, 3122, 3123, 3128, 3146, 3170, 3179, 3190
Zero-point energy: 4.269 eV
Entropy at 298.15 K (vibrations below 60 cm^-1 counted as 60): 458.8 J/(mol K)
Rotational constants (GHz): 3.309, 0.404, 0.399

20
CC#C/C=C/CS(C)(=O)=O C7H10O2S
C 0.2449 -0.1460 -4.5199
C -0.1128 -0.2994 -3.1143
C -0.4041 -0.4160 -1.9469
C -0.7424 -0.5930 -0.5752
C -0.8410 0.4135 0.3045
C -1.1826 0.1925 1.7369
S 0.1159 0.7228 2.8430
C 1.4845 -0.3102 2.4216
O -0.2981 0.3989 4.1764
O 0.4559 2.0731 2.5004
H -0.2357 0.7329 -4.9453
H 1.3218 -0.0309 -4.6295
H -0.0650 -1.0175 -5.0928
H -0.9311 -1.6093 -0.2459
H -0.6541 1.4325 -0.0078
H -2.0281 0.8025 2.0614
H -1.3951 -0.8514 1.9638
H 1.2204 -1.3477 2.6061
H 1.7539 -0.1442 1.3829
H 2.2930 -0.0030 3.0807

**CC#C/C=C\CS(C)(=O)=O, C7H10O2S**

Vibrational wavenumbers, cm⁻¹: 16, 32, 45, 103, 124, 188, 205, 224, 294, 305, 342, 370, 408, 450, 487, 553, 592, 698, 747, 776, 825, 918, 970, 984, 990, 1039, 1053, 1058, 1152, 1174, 1197, 1262, 1269, 1352, 1376, 1419, 1424, 1451, 1460, 1462, 1490, 1491, 1665, 2294, 3050, 3064, 3065, 3124, 3128, 3133, 3171, 3178, 3180, 3205
Zero-point energy: 4.279 eV
Entropy at 298.15 K (vibrations below 60 cm^-1 counted as 60): 452.8 J/(mol K)
Rotational constants (GHz): 2.013, 0.635, 0.551

20
CC#C/C=C\CS(C)(=O)=O C7H10O2S
C -0.9985 1.9104 -2.7825
C -0.1666 0.8969 -2.1430
C 0.5332 0.0626 -1.6165
C 1.3464 -0.9362 -1.0062
C 1.6591 -0.9509 0.2989
C 1.1940 0.0810 1.2659
S -0.0733 -0.5371 2.3621
C -1.4316 -0.8684 1.2837
O 0.3820 -1.7836 2.9065
O -0.4460 0.5356 3.2368
H -1.5468 1.4840 -3.6200
H -1.7166 2.3232 -2.0765
H -0.3842 2.7267 -3.1583
H 1.7190 -1.7240 -1.6475
H 2.2585 -1.7599 0.6912
H 0.7863 0.9613 0.7715
H 1.9829 0.3871 1.9544
H -1.7356 0.0553 0.7997
H -2.2251 -1.2458 1.9242
H -1.1374 -1.6181 0.5553

**NC(=O)[C@@H]1O[C@@H]1c1ccncc1, C8H8N2O2**

Vibrational wavenumbers, cm⁻¹: 25, 58, 75, 159, 185, 268, 309, 336, 379, 447, 477, 505, 566, 588, 640, 675, 749, 760, 781, 825, 889, 894, 924, 962, 984, 1006, 1007, 1073, 1090, 1100, 1105, 1137, 1220, 1240, 1251, 1282, 1348, 1359, 1413, 1441, 1463, 1535, 1607, 1614, 1652, 1774, 3134, 3174, 3178, 3178, 3197, 3202, 3602, 3742
Zero-point energy: 4.190 eV
Entropy at 298.15 K (vibrations below 60 cm^-1 counted as 60): 421.9 J/(mol K)
Rotational constants (GHz): 1.698, 0.700, 0.633

20
NC(=O)[C@@H]1O[C@@H]1c1ccncc1 C8H8N2O2
N -1.9022 -0.8534 -1.2291
C -1.2305 -1.8199 -0.5717
O -0.7110 -2.7883 -1.0918
C -1.1465 -1.6353 0.9166
O -1.7083 -0.4465 1.4802
C -0.2862 -0.5867 1.4814
C 0.4850 0.3475 0.6189
C 0.0556 1.6521 0.4095
C 0.8235 2.4847 -0.3956
N 1.9581 2.1054 -0.9882
C 2.3591 0.8491 -0.7770
C 1.6673 -0.0615 0.0123
H -2.2465 -0.0565 -0.7265
H -1.9097 -0.8681 -2.2320
H -1.3025 -2.5442 1.4826
H 0.1329 -0.7756 2.4641
H -0.8600 2.0092 0.8597
H 0.5126 3.5058 -0.5747
H 3.2767 0.5547 -1.2691
H 2.0329 -1.0724 0.1305